Calculated isomers (gas phase, 298.15 K, from a machine-learned potential, ±2 kJ/mol)

C8H13F

isomer,enthalpy above the lowest of these (kJ/mol)
CC(C)CC=C=CCF,58
C=CCC[C@H](C=C)CF,23
C=C[C@H](C)C[C@H](F)C=C,9
C=C(/C=C/F)C(C)(C)C,0

C12H14O3

isomer,enthalpy above the lowest of these (kJ/mol)
O=C(/C=C/C1CCC1)OCc1ccco1,131
O=C(/C=C/c1ccco1)OCC1CCC1,110
CCOC(=O)/C=C/c1ccc(OC)cc1,7
O=C(/C=C/Cc1ccccc1)OCCO,0